Computed reaction thermochemistry (isolated molecules, 298.15 K, ±0.5 to 1 kcal/mol)

reaction: heat of reaction (kcal/mol) | Gibbs energy of reaction (kcal/mol)
ClC1NC1C1CCC1 + O (water) ⇌ OC1NC1C1CCC1 + Cl (hydrogen chloride): 2.3 | 2.5
ClC1NC1C1CCC1 + [H][H] (hydrogen) ⇌ CCCCC1NC1Cl: -32.7 | -25.7
ClC1NC1C1CCC1 + [H][H] (hydrogen) ⇌ CCC(C)C1NC1Cl: -35.2 | -28.1
ClC1NC1C1CCC1 + ClCl (chlorine) ⇌ ClC1CC(C2NC2Cl)C1 + Cl (hydrogen chloride): -32.0 | -31.4
ClC1NC1c1cccs1 + ClCl (chlorine) ⇌ ClC1NC1(Cl)c1cccs1 + Cl (hydrogen chloride): -26.9 | -26.0
ClC1NC1c1cccs1 ⇌ C1=C(c2cccs2)N1 + Cl (hydrogen chloride): 47.9 | 36.5
ClC1NC1c1cccs1 + ClCl (chlorine) ⇌ Clc1ccc(C2NC2Cl)s1 + Cl (hydrogen chloride): -25.4 | -25.0
ClC1NC1c1cccs1 + O[N+](=O)[O-] (nitric acid) ⇌ O=[N+]([O-])c1ccsc1C1NC1Cl + O (water): -28.9 | -27.2
ClCC1NC1c1ccco1 ⇌ C=C1NC1c1ccco1 + Cl (hydrogen chloride): 23.4 | 12.8
ClCC1NC1c1ccco1 + ClCl (chlorine) ⇌ ClCC1NC1(Cl)c1ccco1 + Cl (hydrogen chloride): -28.2 | -27.3
ClCC1NC1c1ccco1 + C (methane) ⇌ CC1NC1c1ccco1 + CCl (chloromethane): 3.8 | 2.5
ClCC1NC1c1ccco1 + ClCl (chlorine) ⇌ ClCC1NC1c1cc(Cl)co1 + Cl (hydrogen chloride): -25.8 | -25.3
FC(F)(F)C1NC1Br + N (ammonia) ⇌ NC1NC1C(F)(F)F + Br (hydrogen bromide): -1.6 | -0.9
FC(F)(F)C1NC1Br + C (methane) ⇌ CC1NC1Br + FC(F)F (fluoroform): 4.8 | 3.3
FC(F)(F)C1NC1Br ⇌ FC(F)(F)C1=CN1 + Br (hydrogen bromide): 58.6 | 46.8
FC(F)(F)C1NC1Br + ClCl (chlorine) ⇌ FC(F)(F)C1(Cl)NC1Br + Cl (hydrogen chloride): -24.0 | -23.0
FC(F)(F)OC1NC1[SiH3] + ClCl (chlorine) ⇌ FC(F)(F)OC1(Cl)NC1[SiH3] + Cl (hydrogen chloride): -26.7 | -25.9
FC(F)(F)OC1NC1[SiH3] + ClCl (chlorine) ⇌ FC(F)(F)OC1NC1([SiH3])Cl + Cl (hydrogen chloride): -29.8 | -28.9
FC(F)(F)c1ccc(C2NC2Br)cc1 + ClCl (chlorine) ⇌ FC(F)(F)c1ccc(C2NC2Br)cc1Cl + Cl (hydrogen chloride): -25.0 | -23.7
FC(F)(F)c1ccc(C2NC2Br)cc1 + ClCl (chlorine) ⇌ FC(F)(F)c1ccc(C2NC2(Cl)Br)cc1 + Cl (hydrogen chloride): -25.7 | -24.7
FC(F)(F)c1ccc(C2NC2Br)cc1 + Cl (hydrogen chloride) ⇌ FC(F)(F)c1ccc(C2NC2Cl)cc1 + Br (hydrogen bromide): 1.4 | 1.2
FC(F)(F)c1ccc(C2NC2Br)cc1 + ClCl (chlorine) ⇌ FC(F)(F)c1ccc(C2(Cl)NC2Br)cc1 + Cl (hydrogen chloride): -27.9 | -26.8
FC(F)C1NC1Oc1ccccc1 + ClCl (chlorine) ⇌ FC(F)C1(Cl)NC1Oc1ccccc1 + Cl (hydrogen chloride): -27.2 | -26.4
FC(F)C1NC1Oc1ccccc1 + ClCl (chlorine) ⇌ FC(F)C1NC1Oc1ccccc1Cl + Cl (hydrogen chloride): -27.2 | -26.4
FC(F)C1NC1Oc1ccccc1 + ClCl (chlorine) ⇌ FC(F)C1NC1(Cl)Oc1ccccc1 + Cl (hydrogen chloride): -28.8 | -27.7
FC(F)C1NC1Oc1ccccc1 + O[N+](=O)[O-] (nitric acid) ⇌ O=[N+]([O-])c1cccc(OC2NC2C(F)F)c1 + O (water): -29.4 | -27.7
FC1NC1[SiH3] + ClCl (chlorine) ⇌ FC1NC1([SiH3])Cl + Cl (hydrogen chloride): -30.0 | -29.5
FC1NC1[SiH3] + ClCl (chlorine) ⇌ FC1(Cl)NC1[SiH3] + Cl (hydrogen chloride): -28.6 | -28.1
Fc1ccc(C2NC2Cc2ccccc2)cc1 + C (methane) ⇌ CC1NC1c1ccc(F)cc1 + Cc1ccccc1 (toluene): 3.7 | 0.1
Fc1ccc(C2NC2Cc2ccccc2)cc1 + O[N+](=O)[O-] (nitric acid) ⇌ O=[N+]([O-])c1cc(F)ccc1C1NC1Cc1ccccc1 + O (water): -28.4 | -26.4
Fc1ccc(C2NC2Cc2ccccc2)cc1 + O[N+](=O)[O-] (nitric acid) ⇌ O=[N+]([O-])c1ccc(CC2NC2c2ccc(F)cc2)cc1 + O (water): -31.3 | -29.2
Fc1ccc(C2NC2Cc2ccccc2)cc1 + ClCl (chlorine) ⇌ Fc1ccc(C2NC2Cc2ccccc2Cl)cc1 + Cl (hydrogen chloride): -28.1 | -27.4
Fc1ccc(C2NC2S)cc1 + ClCl (chlorine) ⇌ Fc1ccc(C2NC2S)cc1Cl + Cl (hydrogen chloride): -26.7 | -26.1
Fc1ccc(C2NC2S)cc1 + ClCl (chlorine) ⇌ Fc1ccc(C2NC2S)c(Cl)c1 + Cl (hydrogen chloride): -28.8 | -28.1
Fc1ccc(C2NC2S)cc1 + O[N+](=O)[O-] (nitric acid) ⇌ O=[N+]([O-])c1cc(F)ccc1C1NC1S + O (water): -26.4 | -24.8
Fc1ccc(C2NC2S)cc1 + ClCl (chlorine) ⇌ Fc1ccc(C2NC2(S)Cl)cc1 + Cl (hydrogen chloride): -27.2 | -26.4
N#CCC1NC1CF + ClCl (chlorine) ⇌ N#CCC1NC1(Cl)CF + Cl (hydrogen chloride): -28.0 | -27.5
N#CCC1NC1CF + C (methane) ⇌ C#N (hydrogen cyanide) + CCC1NC1CF: 9.0 | 8.5
N#CCC1NC1CF + C (methane) ⇌ CC#N (acetonitrile) + CC1NC1CF: 1.1 | -0.1
N#CCC1NC1CF + O (water) ⇌ NC(=O)CC1NC1CF: -19.3 | -7.7
N#CCC1NC1c1ccc(Cl)cc1 + ClCl (chlorine) ⇌ N#CCC1NC1c1ccc(Cl)c(Cl)c1 + Cl (hydrogen chloride): -27.2 | -26.5
N#CCC1NC1c1ccc(Cl)cc1 + O[N+](=O)[O-] (nitric acid) ⇌ N#CCC1NC1c1ccc(Cl)c([N+](=O)[O-])c1 + O (water): -23.2 | -21.6
N#CCC1NC1c1ccc(Cl)cc1 + O[N+](=O)[O-] (nitric acid) ⇌ N#CCC1NC1c1ccc(Cl)cc1[N+](=O)[O-] + O (water): -26.3 | -24.7
N#CCC1NC1c1ccc(Cl)cc1 + ClCl (chlorine) ⇌ N#CCC1(Cl)NC1c1ccc(Cl)cc1 + Cl (hydrogen chloride): -29.6 | -29.0